Computed tautomers (gas phase, 298.15 K, ±3 kJ/mol)

tautomer A: tautomer B; ΔH (A to B) (kJ/mol); ΔG (A to B) (kJ/mol); B at equilibrium (%)
- C#Cc1cccc(C(O)=CN(C)C)c1: C#Cc1cccc(C(=O)CN(C)C)c1; -22; -22; >99